Vibrations, calculated (isolated molecules, harmonic)

**C[C@H]1CC[C@H]([C@](C)(O)O[C@@H]2COC[C@H]2N(C)C)[C@@H]1NOC(N)=O, C15H29N3O5**

Vibrational wavenumbers, cm⁻¹: 14, 32, 37, 48, 56, 68, 81, 89, 98, 125, 150, 167, 176, 189, 214, 224, 235, 253, 258, 261, 266, 275, 290, 304, 321, 362, 374, 378, 381, 404, 417, 447, 479, 483, 518, 533, 559, 570, 576, 627, 661, 678, 720, 726, 777, 814, 819, 834, 858, 863, 878, 896, 918, 923, 946, 951, 966, 982, 993, 1005, 1016, 1038, 1063, 1070, 1071, 1077, 1090, 1091, 1104, 1114, 1121, 1126, 1131, 1147, 1158, 1162, 1181, 1199, 1202, 1214, 1222, 1229, 1241, 1265, 1270, 1286, 1302, 1312, 1320, 1329, 1332, 1335, 1339, 1351, 1361, 1380, 1382, 1392, 1406, 1407, 1412, 1415, 1440, 1458, 1476, 1480, 1490, 1492, 1495, 1496, 1505, 1506, 1509, 1512, 1513, 1514, 1524, 1527, 1540, 1625, 1792, 2977, 2987, 3002, 3021, 3028, 3028, 3041, 3045, 3049, 3057, 3067, 3075, 3080, 3087, 3100, 3106, 3107, 3116, 3120, 3120, 3123, 3125, 3131, 3139, 3139, 3314, 3479, 3616, 3747
Zero-point energy: 1197 kJ/mol
Entropy at 298.15 K (vibrations below 60 cm^-1 counted as 60): 683.5 J/(mol K)
Rotational constants (GHz): 0.353, 0.194, 0.163

**CC(C)[C@H]1CC[C@H](C)CC[C@]1(C)C(=O)NC#N, C14H24N2O**

Vibrational wavenumbers, cm⁻¹: 40, 74, 79, 84, 103, 143, 161, 178, 200, 214, 239, 249, 267, 277, 287, 294, 317, 319, 339, 359, 382, 391, 397, 418, 433, 449, 473, 495, 512, 525, 577, 663, 733, 761, 812, 837, 873, 894, 921, 925, 932, 947, 950, 974, 979, 1000, 1014, 1042, 1066, 1077, 1101, 1108, 1124, 1125, 1146, 1171, 1188, 1196, 1207, 1217, 1247, 1259, 1295, 1304, 1318, 1332, 1344, 1355, 1361, 1378, 1390, 1397, 1401, 1407, 1411, 1416, 1417, 1428, 1481, 1487, 1490, 1496, 1500, 1502, 1505, 1508, 1509, 1512, 1522, 1526, 1529, 1783, 2310, 2990, 3003, 3009, 3020, 3028, 3028, 3032, 3034, 3036, 3041, 3048, 3059, 3063, 3079, 3095, 3101, 3102, 3104, 3109, 3112, 3121, 3128, 3129, 3646
Zero-point energy: 960 kJ/mol
Entropy at 298.15 K (vibrations below 60 cm^-1 counted as 60): 559.6 J/(mol K)
Rotational constants (GHz): 0.619, 0.354, 0.272

**CC(C)[C@H]1CC[C@@H](C)CC[C@]1(C)C(=O)NC#N, C14H24N2O**

Vibrational wavenumbers, cm⁻¹: 40, 78, 84, 93, 104, 140, 144, 171, 187, 210, 225, 260, 265, 282, 289, 311, 325, 334, 361, 380, 388, 394, 402, 423, 432, 434, 470, 494, 520, 528, 623, 662, 734, 766, 795, 836, 871, 896, 916, 926, 932, 943, 957, 975, 984, 997, 1009, 1017, 1032, 1067, 1094, 1107, 1122, 1127, 1146, 1173, 1191, 1198, 1204, 1210, 1239, 1250, 1283, 1304, 1316, 1341, 1355, 1362, 1373, 1379, 1388, 1394, 1401, 1405, 1408, 1416, 1419, 1428, 1480, 1488, 1492, 1496, 1497, 1501, 1507, 1509, 1512, 1517, 1523, 1526, 1530, 1783, 2310, 3003, 3016, 3025, 3028, 3029, 3031, 3033, 3038, 3040, 3044, 3049, 3065, 3078, 3087, 3096, 3100, 3104, 3104, 3109, 3112, 3120, 3127, 3128, 3648
Zero-point energy: 961 kJ/mol
Entropy at 298.15 K (vibrations below 60 cm^-1 counted as 60): 557.7 J/(mol K)
Rotational constants (GHz): 0.639, 0.361, 0.274

**CC(C)[C@H]1CC[C@@H](C)CC[C@@]1(C)C(=O)NC#N, C14H24N2O**

Vibrational wavenumbers, cm⁻¹: 46, 58, 67, 78, 98, 136, 147, 182, 196, 200, 217, 229, 243, 247, 259, 277, 305, 326, 340, 358, 363, 393, 398, 416, 430, 442, 477, 492, 511, 569, 606, 634, 741, 768, 804, 832, 866, 887, 909, 929, 930, 940, 964, 974, 981, 996, 1020, 1027, 1035, 1058, 1088, 1098, 1124, 1130, 1155, 1162, 1189, 1203, 1210, 1221, 1233, 1258, 1280, 1312, 1320, 1344, 1361, 1368, 1377, 1384, 1395, 1400, 1404, 1409, 1410, 1417, 1425, 1432, 1474, 1482, 1488, 1490, 1492, 1496, 1498, 1504, 1507, 1510, 1515, 1517, 1521, 1784, 2309, 3006, 3012, 3024, 3026, 3029, 3033, 3037, 3046, 3047, 3052, 3056, 3061, 3075, 3081, 3093, 3097, 3104, 3110, 3111, 3113, 3128, 3146, 3147, 3645
Zero-point energy: 959 kJ/mol
Entropy at 298.15 K (vibrations below 60 cm^-1 counted as 60): 569.0 J/(mol K)
Rotational constants (GHz): 0.560, 0.388, 0.320

**CC(C)[C@H]1CC[C@H](C)C[C@](C)(CNc2csc(F)c2)CC1, C18H30FNS**

Vibrational wavenumbers, cm⁻¹: 21, 31, 44, 58, 80, 94, 116, 128, 164, 178, 193, 214, 225, 246, 248, 257, 258, 268, 282, 282, 309, 332, 350, 365, 383, 394, 406, 417, 435, 450, 461, 472, 481, 488, 542, 560, 602, 606, 633, 686, 701, 732, 746, 767, 795, 809, 843, 859, 879, 885, 904, 921, 929, 947, 957, 968, 975, 983, 998, 1002, 1025, 1041, 1067, 1084, 1100, 1111, 1117, 1132, 1160, 1166, 1182, 1196, 1200, 1203, 1214, 1224, 1228, 1244, 1247, 1268, 1280, 1307, 1312, 1326, 1338, 1348, 1352, 1366, 1371, 1380, 1384, 1396, 1402, 1403, 1406, 1409, 1411, 1418, 1422, 1426, 1484, 1487, 1494, 1494, 1497, 1500, 1504, 1505, 1507, 1511, 1516, 1517, 1519, 1530, 1533, 1546, 1640, 2957, 2974, 3002, 3004, 3006, 3022, 3024, 3025, 3028, 3030, 3040, 3043, 3046, 3051, 3055, 3067, 3076, 3083, 3086, 3093, 3094, 3100, 3101, 3104, 3116, 3118, 3122, 3230, 3265, 3581
Zero-point energy: 1192 kJ/mol
Entropy at 298.15 K (vibrations below 60 cm^-1 counted as 60): 640.8 J/(mol K)
Rotational constants (GHz): 0.586, 0.100, 0.094

**CC(C)[C@H]1CC[C@@H](C)C[C@@](C)(CNc2csc(F)c2)CC1, C18H30FNS**

Vibrational wavenumbers, cm⁻¹: 19, 27, 42, 60, 69, 83, 119, 152, 156, 173, 183, 211, 225, 242, 244, 245, 249, 261, 276, 279, 284, 304, 325, 345, 361, 374, 387, 423, 446, 459, 468, 478, 507, 539, 541, 544, 589, 602, 630, 677, 694, 745, 746, 779, 798, 808, 850, 862, 882, 887, 896, 920, 926, 939, 966, 968, 974, 988, 995, 1000, 1020, 1050, 1068, 1080, 1092, 1102, 1106, 1129, 1165, 1167, 1174, 1186, 1201, 1205, 1216, 1218, 1243, 1248, 1257, 1276, 1282, 1300, 1312, 1325, 1333, 1343, 1359, 1366, 1374, 1376, 1386, 1395, 1404, 1407, 1408, 1410, 1411, 1419, 1424, 1426, 1477, 1487, 1489, 1494, 1497, 1503, 1505, 1506, 1508, 1510, 1514, 1517, 1518, 1526, 1534, 1545, 1640, 2961, 2981, 3008, 3011, 3020, 3024, 3025, 3027, 3029, 3031, 3034, 3040, 3047, 3049, 3057, 3066, 3078, 3081, 3091, 3096, 3100, 3103, 3106, 3107, 3109, 3110, 3112, 3230, 3265, 3580
Zero-point energy: 1192 kJ/mol
Entropy at 298.15 K (vibrations below 60 cm^-1 counted as 60): 646.1 J/(mol K)
Rotational constants (GHz): 0.446, 0.117, 0.104